Computed bonds broken and formed (isolated molecules, 298.15 K, bond dissociation enthalpies in kcal/mol, ±0.5 kcal/mol)

CC(=O)Cc1ccc(N)s1 + hydrogen sulfide, S -> Nc1ccc(S)s1 + acetone, CC(C)=O: ΔH 3.7 kcal/mol
  broken: C-C in CC(=O)Cc1ccc(N)s1 101.8, S-H in hydrogen sulfide, S 90.9
  formed: C-S in Nc1ccc(S)s1 92.6, C-H in acetone, CC(C)=O 96.4